# Computed bonds broken and formed (gas phase, 298.15 K, bond dissociation enthalpies in kJ/mol, ±2 kJ/mol)

Cc1cccc(C#N)c1 + C (methane) → Cc1cccc(C)c1 + C#N (hydrogen cyanide): ΔH 39.3 kJ/mol
  broken: C-C in Cc1cccc(C#N)c1 560.1, C-H in C (methane) 438.0
  formed: C-C in Cc1cccc(C)c1 430.5, C-H in C#N (hydrogen cyanide) 528.3

Cc1cccc(CO)c1 + CCl (chloromethane) → C (methane) + Cc1cccc(CO)c1Cl: ΔH -27.5 kJ/mol
  broken: H-C in Cc1cccc(CO)c1 471.8, C-Cl in CCl (chloromethane) 349.7
  formed: H-C in C (methane) 438.0, C-Cl in Cc1cccc(CO)c1Cl 411.0